Enthalpies of homolysis, calculated (gas phase, 298.15 K, some bonds left out, ±0.5 kcal/mol)

**CC(C)c1cn[nH]n1**

bond: radicals formed, enthalpy of homolysis (kcal/mol)
- C-C: methyl radical ([CH3]) + C[CH]c1cn[nH]n1, 78.8
- C-C: isopropyl radical (C[CH]C) + [c]1cn[nH]n1, 109.3
- C-H: [CH2]C(C)c1cn[nH]n1 + hydrogen atom ([H]), 101.9
- C-H: C[C](C)c1cn[nH]n1 + hydrogen atom ([H]), 87.3
- C-H: CC(C)c1[c]n[nH]n1 + hydrogen atom ([H]), 119.3
- N-H: CC(C)C1=N[N]N=C1 + hydrogen atom ([H]), 108.0

**CSC=O**

- C-S: methyl radical ([CH3]) + O=C[S], 78.9
- C-S: C[S] + formyl radical ([CH]=O), 74.8
- C-H: [CH2]SC=O + hydrogen atom ([H]), 95.7
- C-H: CS[C]=O + hydrogen atom ([H]), 88.3

**O=COCC1CCC1**

- C-O: formyl radical ([CH]=O) + [O]CC1CCC1, 99.6
- C-O: [O]C=O + [CH2]C1CCC1, 91.2
- C-C: [CH2]OC=O + [CH]1CCC1, 90.7
- C-H: O=[C]OCC1CCC1 + hydrogen atom ([H]), 98.8
- C-H: O=CO[CH]C1CCC1 + hydrogen atom ([H]), 96.9
- C-H: O=COC[C]1CCC1 + hydrogen atom ([H]), 99.1
- C-H: O=COCC1[CH]CC1 + hydrogen atom ([H]), 100.5
- C-H: O=COCC1C[CH]C1 + hydrogen atom ([H]), 99.9

**NCc1csnn1**

- C-N: amino radical ([NH2]) + [CH2]c1csnn1, 75.6
- C-C: [CH2]N + [c]1csnn1, 101.3
- N-H: [NH]Cc1csnn1 + hydrogen atom ([H]), 99.8
- C-H: N[CH]c1csnn1 + hydrogen atom ([H]), 81.0
- C-H: NCc1[c]snn1 + hydrogen atom ([H]), 119.0

**C=CC=NC(=O)CC=O**

- C-C: vinyl radical ([CH]=C) + [CH]=NC(=O)CC=O, 107.3
- C-N: C=CC=[N] + O=[C]CC=O, 79.1
- C-C: C=CC=N[C]=O + [CH2]C=O, 55.5
- C-C: [CH2]C(=O)N=CC=C + formyl radical ([CH]=O), 76.9
- C-H: [CH]=CC=NC(=O)CC=O + hydrogen atom ([H]), 112.2
- C-H: C=[C]C=NC(=O)CC=O + hydrogen atom ([H]), 112.2
- C-H: C=C[C]=NC(=O)CC=O + hydrogen atom ([H]), 100.4
- C-H: C=CC=NC(=O)[CH]C=O + hydrogen atom ([H]), 90.5
- C-H: C=CC=NC(=O)C[C]=O + hydrogen atom ([H]), 89.6

**Nc1cnc(Cl)nc1**

- C-N: amino radical ([NH2]) + Clc1nc[c]cn1, 105.9
- C-Cl: Nc1cn[c]nc1 + chlorine atom ([Cl]), 94.1
- N-H: [NH]c1cnc(Cl)nc1 + hydrogen atom ([H]), 92.2
- C-H: Nc1[c]nc(Cl)nc1 + hydrogen atom ([H]), 106.7

**Sc1nc(Br)c[nH]1**

- C-S: sulfanyl radical ([SH]) + Brc1c[nH][c]n1, 92.1
- C-Br: Sc1n[c]c[nH]1 + bromine atom ([Br]), 85.1
- S-H: [S]c1nc(Br)c[nH]1 + hydrogen atom ([H]), 75.6
- N-H: SC1=NC(Br)=C[N]1 + hydrogen atom ([H]), 84.6

**O=NOCCC(=O)O**

- N-O: [N]=O + [O]CCC(=O)O, 41.6
- C-O: [O]N=O + [CH2]CC(=O)O, 59.5
- C-C: [CH2]ON=O + [CH2]C(=O)O, 83.8
- C-C: [CH2]CON=O + O=[C]O, 93.2
- C-O: O=[C]CCON=O + hydroxyl radical ([OH]), 110.1
- C-H: O=NOC[CH]C(=O)O + hydrogen atom ([H]), 96.1
- O-H: [O]C(=O)CCON=O + hydrogen atom ([H]), 110.6